Reaction enthalpies from bond strengths, computed (gas phase, 298.15 K, bond dissociation enthalpies in kcal/mol, from a machine-learned potential, ±0.6 kcal/mol)

C#CCC(=O)CC(=O)CF + ammonia (N) → NC(=O)CF + (2-oxopropyl)acetylene (C#CCC(C)=O)
Broken: C-C in C#CCC(=O)CC(=O)CF 78.5, N-H in ammonia (N) 107.2
Formed: C-N in NC(=O)CF 102.2, C-H in (2-oxopropyl)acetylene (C#CCC(C)=O) 95.9
ΔH = 185.7 - 198.1 = -12.4 kcal/mol

C#CCC(=O)CC(=O)c1ccc(Cl)cc1 + hydrogen peroxide (OO) → O=C(O)c1ccc(Cl)cc1 + C#CCC(=O)CO
Broken: C-C in C#CCC(=O)CC(=O)c1ccc(Cl)cc1 77.8, O-O in hydrogen peroxide (OO) 50.1
Formed: C-O in O=C(O)c1ccc(Cl)cc1 109.8, C-O in C#CCC(=O)CO 89.5
ΔH = 127.9 - 199.3 = -71.4 kcal/mol